Conformers of C[S@@](=O)[C@H]1C[N@@]1CCl, computed (gas phase, atoms numbered as in the SMILES, hydrogens last, machine-learned potential, ±0.1 kcal/mol):

conformer  shape                                 energy above the lowest (kcal/mol)
1          C1-S2-C4-C5 -144°; C5-N6-C7-Cl8 170°  0.00
2          C1-S2-C4-C5 -142°; C5-N6-C7-Cl8 -85°  0.89
3          C1-S2-C4-C5 98°; C5-N6-C7-Cl8 -89°    1.25
4          C1-S2-C4-C5 81°; C5-N6-C7-Cl8 154°    2.77